Reaction thermochemistry (computed, gas phase, 298.15 K, machine-learned potential, ±0.7 kcal/mol)

| reaction | heat of reaction (kcal/mol) | ΔG (kcal/mol) |
| --- | --- | --- |
| FC(F)(F)c1ccc(-c2cc(C3CC3)on2)cc1 + ClCl (chlorine) → FC(F)(F)c1ccc(-c2cc(C3CC3)on2)c(Cl)c1 + Cl (hydrogen chloride) | -26.4 | -25.6 |
| FC(F)(F)c1ccc(-c2cc(C3CC3)on2)cc1 + C (methane) → Cc1ccc(-c2cc(C3CC3)on2)cc1 + FC(F)F (fluoroform) | 5.1 | 2.5 |
| FC(F)(F)c1ccc(-c2ccno2)cc1 + O[N+](=O)[O-] (nitric acid) → O=[N+]([O-])c1cc(-c2ccc(C(F)(F)F)cc2)on1 + O (water) | -21.2 | -19.8 |
| FC(F)(F)c1ccc(-c2ccno2)cc1 + O[N+](=O)[O-] (nitric acid) → O=[N+]([O-])c1cc(-c2ccno2)ccc1C(F)(F)F + O (water) | -21.2 | -19.5 |
| FCc1cc(F)no1 + O[N+](=O)[O-] (nitric acid) → O=[N+]([O-])c1c(F)noc1CF + O (water) | -19.1 | -17.5 |
| FCc1cc(F)no1 + ClCl (chlorine) → Fc1cc(C(F)Cl)on1 + Cl (hydrogen chloride) | -27.5 | -26.6 |
| FCc1ccno1 + O[N+](=O)[O-] (nitric acid) → O=[N+]([O-])c1cc(CF)on1 + O (water) | -20.8 | -19.6 |
| FCc1ccno1 + O[N+](=O)[O-] (nitric acid) → O=[N+]([O-])c1cnoc1CF + O (water) | -23.1 | -21.5 |
| Fc1cc(Br)on1 + O[N+](=O)[O-] (nitric acid) → O=[N+]([O-])c1c(F)noc1Br + O (water) | -17.7 | -16.4 |
| Fc1cc(Br)on1 + Cl (hydrogen chloride) → Fc1cc(Cl)on1 + Br (hydrogen bromide) | 0.7 | 0.7 |
| Fc1cc(C(F)(F)F)no1 + ClCl (chlorine) → Fc1onc(C(F)(F)F)c1Cl + Cl (hydrogen chloride) | -21.5 | -21.0 |
| Fc1cc(C(F)(F)F)no1 + C (methane) → Cc1cc(F)on1 + FC(F)F (fluoroform) | -3.4 | -5.2 |